**Calculated heats of reaction (isolated molecules, 298.15 K, ±0.7 kcal/mol)**

reaction: ΔH (kcal/mol) | Gibbs energy of reaction (kcal/mol)
- CC(=O)OC1CCCC1C + ClCl -> CC(=O)OC1CCCC1CCl + Cl: -28.6 | -28.4
- CC(=O)OC1CCCC1C + O -> CC(=O)O + CC1CCCC1O: 4.7 | 2.8
- CC(=O)OC1CCCC1C + ClCl -> CC1CCCC1OC(=O)CCl + Cl: -22.9 | -22.4
- CC(=O)OC1CCCC1C + C -> CC + CC1CCCC1OC=O: 10.2 | 9.3
- CC(=O)OC1CCCC1C#N + O -> CC(=O)OC1CCCC1C(N)=O: -21.9 | -9.5
- CC(=O)OC1CCCC1C#N + C -> CC + N#CC1CCCC1OC=O: 10.3 | 10.1
- CC(=O)OC1CCCC1C#N + C -> C#N + CC(=O)OC1CCCC1C: 8.3 | 8.4
- CC(=O)OC1CCCC1C#N + ClCl -> CC(=O)OC1(Cl)CCCC1C#N + Cl: -29.3 | -27.9
- CC(=O)OC1CCCC1C(=O)N=[N+]=[N-] + ClCl -> CC(=O)OC1(Cl)CCCC1C(=O)N=[N+]=[N-] + Cl: -27.8 | -27.2
- CC(=O)OC1CCCC1C(=O)N=[N+]=[N-] + O -> CC(=O)O + [N-]=[N+]=NC(=O)C1CCCC1O: 2.9 | 1.1
- CC(=O)OC1CCCC1C(=O)N=[N+]=[N-] -> CC(=O)OC1CCCC1N=C=O + N#N: -55.1 | -66.6
- CC(=O)OC1CCCC1C(=O)N=[N+]=[N-] + C -> CC(=O)OC1CCCC1C + [N-]=[N+]=NC=O: 10.3 | 7.8
- CC(=O)OC1CCCC1C(C)=O + C#N -> CC(=O)OC1CCCC1C(C)(O)C#N: -14.3 | -1.8
- CC(=O)OC1CCCC1C(C)=O + ClCl -> CC(=O)OC1CC(Cl)CC1C(C)=O + Cl: -31.0 | -30.2
- CC(=O)OC1CCCC1C(C)=O + CN -> CN=C(C)C1CCCC1OC(C)=O + O: 0.3 | 1.2
- CC(=O)OC1CCCC1C(C)=O + O -> CC(=O)C1CCCC1O + CC(=O)O: 3.3 | 1.4
- CC(=O)OC1CCCC1C(N)=O + ClCl -> CC(=O)OC1CCC(Cl)C1C(N)=O + Cl: -27.5 | -26.8
- CC(=O)OC1CCCC1C(N)=O + O -> CC(=O)O + NC(=O)C1CCCC1O: 5.6 | 3.3
- CC(=O)OC1CCCC1C(N)=O + O -> CC(=O)OC1CCCC1C(=O)O + N: 3.3 | 3.7
- CC(=O)OC1CCCC1C(N)=O + ClCl -> CC(=O)OC1CC(Cl)CC1C(N)=O + Cl: -28.6 | -27.7
- CC(=O)OC1CCCC1C1CC1 + C -> CC + O=COC1CCCC1C1CC1: 9.9 | 9.7
- CC(=O)OC1CCCC1C1CC1 + ClCl -> CC(=O)OC1CC(Cl)CC1C1CC1 + Cl: -31.1 | -30.6
- CC(=O)OC1CCCC1C1CC1 + [H][H] -> CC(=O)OC1CCCC1C(C)C: -37.3 | -29.3
- CC(=O)OC1CCCC1C1CC1 + ClCl -> CC(=O)OC1CCC(Cl)C1C1CC1 + Cl: -30.8 | -29.8
- CC(=O)OC1CCCC1CO + ClCl -> CC(=O)OC1CCC(Cl)C1CO + Cl: -30.8 | -30.1
- CC(=O)OC1CCCC1CO + C -> CC(=O)OC1CCCC1C + CO: 8.3 | 5.8
- CC(=O)OC1CCCC1CO + O -> CC(=O)O + OCC1CCCC1O: 5.8 | 4.2
- CC(=O)OC1CCCC1CO + ClCl -> CC(=O)OC1(Cl)CCCC1CO + Cl: -26.7 | -25.7
- CC(=O)OC1CCCC1N + ClCl -> CC(=O)OC1(Cl)CCCC1N + Cl: -30.1 | -29.4
- CC(=O)OC1CCCC1N + C -> CC + NC1CCCC1OC=O: 10.1 | 9.9
- CC(=O)OC1CCCC1N + O -> CC(=O)O + NC1CCCC1O: 3.0 | 1.3
- CC(=O)OC1CCCC1N + ClCl -> CC(=O)OC1CCC(Cl)C1N + Cl: -31.2 | -30.3